Conformers, computed (gas phase, atoms numbered as in the SMILES, hydrogens last, ±0.1 kcal/mol)

CS(=O)(=O)OCC[C@H]1CO1:

conformer	shape	ΔE (kcal/mol)
1	C1-S2-O5-C6 -82°; S2-O5-C6-C7 148°; O5-C6-C7-C8 -60°; C6-C7-C8-C9 -130°	0.00
2	C1-S2-O5-C6 -153°; S2-O5-C6-C7 -68°; O5-C6-C7-C8 -57°; C6-C7-C8-C9 -138°	0.23
3	C1-S2-O5-C6 139°; S2-O5-C6-C7 -112°; O5-C6-C7-C8 64°; C6-C7-C8-C9 -156°	0.53
4	C1-S2-O5-C6 180°; S2-O5-C6-C7 -173°; O5-C6-C7-C8 -65°; C6-C7-C8-C9 -142°	1.18
5	C1-S2-O5-C6 178°; S2-O5-C6-C7 173°; O5-C6-C7-C8 179°; C6-C7-C8-C9 -143°	1.55

CSCNC(=O)OCC#N:

conformer	shape	ΔE (kcal/mol)
1	C1-S2-C3-N4 -65°; S2-C3-N4-C5 99°; C3-N4-C5-O6 13°; N4-C5-O7-C8 175°; C5-O7-C8-C9 -77°	0.00
2	C1-S2-C3-N4 -66°; S2-C3-N4-C5 102°; C3-N4-C5-O6 9°; N4-C5-O7-C8 -174°; C5-O7-C8-C9 81°	0.58
3	C1-S2-C3-N4 -65°; S2-C3-N4-C5 102°; C3-N4-C5-O6 10°; N4-C5-O7-C8 -177°; C5-O7-C8-C9 -177°	0.72

C=C(C)[C@H]1C(=O)OC[C@@H]1c1ccc(C#N)cc1:

conformer	shape	ΔE (kcal/mol)
1	C1-C2-C4-C5 134°; C8-C9-C10-C11 -57°	0.00
2	C1-C2-C4-C5 131°; C8-C9-C10-C11 -59°	0.01
3	C1-C2-C4-C5 -115°; C8-C9-C10-C11 65°	0.76
4	C1-C2-C4-C5 -105°; C8-C9-C10-C11 147°	0.90
5	C1-C2-C4-C5 -13°; C8-C9-C10-C11 143°	1.02

Cc1ccc(Cl)c2ncnc(CO)c12:

conformer	shape	ΔE (kcal/mol)
1	N10-C11-C12-O13 0°; C11-C12-O13-H23 0°; hydrogen bond O13-H···N10 1.91 Å	0.00
2	N10-C11-C12-O13 -101°; C11-C12-O13-H23 65°	2.72
3	N10-C11-C12-O13 -106°; C11-C12-O13-H23 157°	4.67
4	N10-C11-C12-O13 0°; C11-C12-O13-H23 -179°	8.09